Geometry and vibrations (calculated, isolated molecules, Å, at the energy minimum)

CC(=O)N[C@@]1(C(F)F)SCC[C@@H]1S, C7H11F2NOS2

Harmonic vibrations (cm^-1): 50, 60, 72, 90, 116, 126, 154, 183, 206, 234, 302, 309, 329, 364, 372, 390, 429, 474, 514, 551, 581, 620, 680, 708, 751, 809, 864, 904, 953, 979, 998, 1003, 1031, 1062, 1072, 1103, 1132, 1138, 1192, 1195, 1236, 1287, 1304, 1309, 1320, 1368, 1391, 1404, 1411, 1476, 1494, 1494, 1507, 1528, 1752, 2716, 3041, 3056, 3068, 3082, 3127, 3132, 3146, 3158, 3167, 3584
Zero-point energy: 4.938 eV
Entropy at 298.15 K (vibrations below 60 cm^-1 counted as 60): 497.9 J/(mol K)
Rotational constants (GHz): 0.792, 0.563, 0.466

24
CC(=O)N[C@@]1(C(F)F)SCC[C@@H]1S
H 1.2166 1.7925 -2.1167
C 1.9864 -1.0304 -1.2915
H 2.7602 -0.2934 -1.0943
C 0.8379 1.3462 0.6480
H -1.6751 0.4211 -0.6360
C -1.8422 0.3003 1.3989
S 0.3588 0.8850 -2.5941
H 2.8898 -2.3077 0.2346
H 1.4288 -2.9721 -0.5113
C 0.2308 0.0303 0.1230
C 0.6162 -0.3702 -1.3145
F 0.1557 2.4183 0.1622
C 1.9132 -2.0584 -0.1718
H -3.7729 0.1317 0.4313
H -3.7962 0.2017 2.2104
O -1.2364 0.2470 2.4536
N -1.2107 0.1063 0.2024
F 2.1224 1.4854 0.2239
H -3.4664 1.6587 1.2719
C -3.3187 0.5798 1.3122
H 2.1915 -1.4994 -2.2524
H 0.8162 1.3864 1.7322
H -0.1134 -1.1386 -1.5855
S 0.9075 -1.3204 1.1634

CC(=O)N[C@@]1(C(F)F)SCC[C@H]1S, C7H11F2NOS2

Harmonic vibrations (cm^-1): 45, 46, 77, 96, 110, 122, 162, 189, 219, 242, 286, 312, 328, 338, 358, 402, 473, 491, 505, 558, 603, 645, 664, 707, 764, 816, 868, 887, 932, 993, 994, 1013, 1032, 1060, 1068, 1087, 1130, 1158, 1169, 1195, 1217, 1275, 1292, 1305, 1347, 1372, 1393, 1400, 1407, 1478, 1488, 1493, 1499, 1531, 1739, 2712, 3049, 3059, 3065, 3100, 3114, 3131, 3141, 3156, 3162, 3576
Zero-point energy: 4.937 eV
Entropy at 298.15 K (vibrations below 60 cm^-1 counted as 60): 496.2 J/(mol K)
Rotational constants (GHz): 0.698, 0.560, 0.512

24
CC(=O)N[C@@]1(C(F)F)SCC[C@H]1S
H -0.9696 -1.0579 3.2798
C 1.9084 0.5740 -0.0992
C -0.1754 -1.0762 2.5374
H -0.8076 -0.0791 -1.4198
S 0.0707 -2.3235 -1.3062
H -0.4493 -2.9800 1.5167
H -1.9504 1.4641 -2.5857
C 0.4752 -1.4859 0.2532
H 1.4663 -1.8131 0.5601
C -0.7013 1.9081 -0.8639
H -2.6327 2.5897 -1.3983
H -1.3459 3.1326 -2.4691
S 0.0403 0.6147 1.9102
F 2.8097 0.0220 0.7478
O -0.1656 2.7322 -0.1414
H 0.7425 -1.4288 3.0054
N -0.4270 0.5806 -0.7593
C 0.4978 0.0644 0.2155
F 2.2594 0.1622 -1.3547
H 1.1599 -1.9404 -1.9813
H -1.5413 -1.6865 0.9906
C -1.7209 2.2821 -1.9068
H 1.9823 1.6556 -0.0521
C -0.5254 -1.9108 1.3209

CC(=O)N[C@@]1(C(N)=O)C[C@@H](C)O[C@H]1Cl, C8H13ClN2O3

Harmonic vibrations (cm^-1): 22, 65, 84, 90, 99, 112, 152, 209, 232, 240, 272, 313, 323, 331, 384, 400, 443, 450, 481, 503, 557, 590, 631, 649, 709, 737, 744, 808, 820, 832, 911, 932, 975, 998, 1023, 1062, 1074, 1129, 1143, 1147, 1160, 1195, 1212, 1257, 1290, 1305, 1308, 1351, 1380, 1388, 1398, 1410, 1421, 1476, 1479, 1494, 1495, 1508, 1549, 1628, 1731, 1762, 3044, 3061, 3065, 3095, 3124, 3139, 3147, 3151, 3152, 3189, 3482, 3646, 3686
Zero-point energy: 5.942 eV
Entropy at 298.15 K (vibrations below 60 cm^-1 counted as 60): 502.0 J/(mol K)
Rotational constants (GHz): 0.841, 0.572, 0.427

27
CC(=O)N[C@@]1(C(N)=O)C[C@@H](C)O[C@H]1Cl
H 2.6012 -3.3492 -1.3824
C 0.3722 0.5677 1.1655
H -1.9089 -0.5261 0.0932
N 0.4488 -1.1486 -0.7010
N 2.0561 1.3433 -1.1577
C 0.7141 1.2586 -1.2303
H 0.8547 -3.6069 -1.1869
C -1.6534 1.5567 0.6276
H -1.8069 0.5780 -1.3126
H -0.2949 -1.7441 -1.0180
H -2.7725 0.5104 2.1312
C -1.4394 0.3710 -0.3120
O 2.5746 -1.1052 0.0718
Cl -0.0310 -0.8398 2.2595
H -2.8982 2.2730 2.2226
H 2.5786 0.6295 -0.6666
O 0.0256 1.9606 -1.9470
C 1.6393 -1.7297 -0.4124
C -2.8458 1.4243 1.5442
C 1.7492 -3.1967 -0.7248
H 1.4009 0.8073 1.3971
H 1.9466 -3.7219 0.2071
H -1.7003 2.4816 0.0563
O -0.4321 1.6475 1.4131
H -3.7629 1.3954 0.9552
H 2.5117 1.9727 -1.7935
C 0.0728 0.1907 -0.2990

CC(=O)N[C@@]1(C(N)=O)CC[C@H](C(=O)Nc2nc(C(F)F)n[nH]2)C1, C12H16F2N6O3

Harmonic vibrations (cm^-1): 23, 29, 37, 56, 57, 71, 80, 96, 108, 116, 142, 149, 174, 200, 210, 228, 284, 297, 309, 336, 355, 380, 391, 401, 418, 460, 470, 485, 506, 523, 552, 581, 602, 636, 652, 662, 700, 743, 743, 753, 753, 782, 795, 814, 824, 847, 861, 899, 916, 965, 989, 1001, 1018, 1022, 1030, 1062, 1071, 1094, 1100, 1106, 1120, 1140, 1155, 1163, 1170, 1211, 1239, 1277, 1297, 1302, 1307, 1311, 1319, 1342, 1354, 1374, 1378, 1383, 1409, 1416, 1421, 1478, 1487, 1489, 1496, 1501, 1511, 1550, 1564, 1584, 1630, 1652, 1722, 1726, 1739, 3050, 3059, 3060, 3065, 3097, 3121, 3127, 3131, 3141, 3151, 3156, 3361, 3468, 3634, 3640, 3683
Zero-point energy: 8.315 eV
Entropy at 298.15 K (vibrations below 60 cm^-1 counted as 60): 643.5 J/(mol K)
Rotational constants (GHz): 0.571, 0.107, 0.097

39
CC(=O)N[C@@]1(C(N)=O)CC[C@H](C(=O)Nc2nc(C(F)F)n[nH]2)C1
H 0.4696 2.9311 4.8025
H -2.4514 2.0143 0.6572
C -0.4777 1.2612 1.2958
F 2.2365 -5.9494 -2.2945
H -1.1450 2.7501 5.5239
N 1.6764 -1.9070 -3.6046
F 0.2439 -5.9214 -3.1755
H -1.5430 0.5498 -1.1236
N -2.1631 -0.2576 2.2014
C -1.4035 2.0861 0.3842
C -1.1409 2.4018 3.4338
H 0.8850 2.3377 -1.3507
H 1.4731 2.0241 0.8125
H -2.5618 0.5654 2.6359
N 0.9676 -3.2710 -2.0405
H 1.3646 0.2693 0.6781
H -1.4361 2.1686 -1.8069
H -1.1021 3.1333 0.4577
C 0.9534 0.3605 -1.9670
C 1.1320 -2.0096 -2.3809
C -0.5947 3.0964 4.6535
H -0.7767 4.1642 4.5466
H 1.8970 -1.0520 -4.0881
H 0.7437 1.9127 2.8865
C 0.4551 1.4048 -0.9927
H 1.9102 -5.6799 -4.2426
C 0.8342 1.2005 0.4948
C 1.4458 -3.9145 -3.1373
O -2.3457 2.3372 3.2202
C -1.0832 1.5319 -0.9995
H -2.5827 -1.1642 2.3044
O 1.4416 0.6726 -3.0438
C -1.0611 -0.1615 1.4483
N -0.2170 1.8731 2.5957
N 0.7886 -0.9386 -1.5852
O -0.5597 -1.1262 0.8809
C 1.4892 -5.3945 -3.2810
N 1.8867 -3.1446 -4.1118
H 0.3513 -1.1544 -0.6876

CC(=O)N[C@@]1(C(N)=O)CCC[C@@H]1F, C8H13FN2O2

Harmonic vibrations (cm^-1): 52, 59, 86, 102, 115, 138, 208, 244, 278, 325, 336, 351, 404, 409, 472, 500, 543, 563, 564, 582, 650, 679, 748, 758, 774, 836, 871, 929, 939, 964, 996, 1015, 1034, 1060, 1062, 1104, 1127, 1149, 1170, 1211, 1234, 1281, 1303, 1309, 1344, 1351, 1360, 1366, 1404, 1417, 1476, 1478, 1490, 1495, 1516, 1543, 1639, 1724, 1756, 3052, 3058, 3076, 3082, 3113, 3132, 3136, 3140, 3144, 3160, 3573, 3585, 3711
Zero-point energy: 5.880 eV
Entropy at 298.15 K (vibrations below 60 cm^-1 counted as 60): 469.5 J/(mol K)
Rotational constants (GHz): 1.088, 0.720, 0.552

26
CC(=O)N[C@@]1(C(N)=O)CCC[C@@H]1F
H 0.4107 -1.7904 0.8232
H 3.3336 1.3393 1.5193
C -1.2182 1.0350 1.2231
H -1.4566 -0.6686 -2.7784
C 3.4517 0.8072 0.5783
F -1.5474 -1.6616 1.2099
H -2.4930 -0.5243 -1.3679
O -0.7661 1.9191 1.9292
C -1.4542 -0.6069 -1.6922
C -0.7698 -1.8025 -1.0309
N -2.5518 0.8224 1.0995
C 2.1730 0.1589 0.1103
C -0.6302 0.5721 -1.1816
N 1.0433 0.6311 0.6816
C -0.2886 0.2216 0.2958
O 2.1624 -0.7231 -0.7385
H 0.3080 0.6240 -1.7304
H -3.1164 1.3302 1.7593
H 0.1767 -2.0045 -1.5274
C -0.4638 -1.3288 0.3767
H 3.7804 1.5111 -0.1848
H -2.8635 -0.1001 0.8554
H -1.1372 1.5319 -1.2591
H -1.3663 -2.7121 -1.0094
H 4.2142 0.0405 0.6796
H 1.0692 1.3784 1.3596

CC(=O)NC1(C(N)=O)CCCCC1, C9H16N2O2

Harmonic vibrations (cm^-1): 38, 54, 86, 95, 150, 161, 219, 250, 266, 302, 340, 366, 384, 406, 432, 475, 487, 504, 515, 611, 632, 655, 689, 752, 794, 802, 851, 868, 921, 947, 953, 964, 1005, 1045, 1060, 1076, 1083, 1093, 1111, 1144, 1182, 1197, 1240, 1291, 1300, 1313, 1323, 1359, 1377, 1381, 1390, 1400, 1401, 1411, 1477, 1480, 1489, 1492, 1497, 1498, 1509, 1555, 1635, 1723, 1751, 3017, 3024, 3030, 3040, 3049, 3057, 3078, 3080, 3085, 3112, 3134, 3137, 3156, 3489, 3634, 3694
Zero-point energy: 6.886 eV
Entropy at 298.15 K (vibrations below 60 cm^-1 counted as 60): 471.1 J/(mol K)
Rotational constants (GHz): 0.922, 0.777, 0.554

29
CC(=O)NC1(C(N)=O)CCCCC1
O 0.2837 -3.1479 0.6260
H -0.8127 -0.1744 -1.5822
C 0.7360 0.1440 1.2755
H 1.7709 0.3373 1.0076
C 1.0851 0.4644 -1.7492
H 1.4531 0.8752 -3.7986
N 2.0761 -2.0921 -0.2591
C -2.1567 0.2971 0.7966
H 2.4751 -1.2315 -0.6087
H -0.2800 0.8584 -3.4047
H 0.0187 2.0277 0.5255
H 0.7349 -0.4127 2.2167
N 0.0730 -0.1619 -1.1079
H 0.4638 2.0516 2.2191
H -3.1771 0.0638 1.1023
H 2.5890 -2.9541 -0.2862
H -2.2354 0.8385 -0.1513
H 0.7466 2.2105 -2.8989
O 2.2345 0.5140 -1.3234
H -2.0235 2.1381 1.9196
C -1.4826 1.1956 1.8268
C -1.3838 -1.0055 0.6098
C 0.8123 -2.1315 0.2111
C 0.0788 -0.7720 0.2297
H -1.5204 0.7071 2.8049
H -1.3898 -1.5785 1.5357
C -0.0273 1.4506 1.4531
H -1.8526 -1.6449 -0.1413
C 0.7104 1.1329 -3.0488